Conformers (computed, isolated molecules, atoms numbered as in the SMILES, hydrogens last, machine-learned potential, ±0.1 kcal/mol):

C=C[C@H](OC(=O)CC1CC1)B(O)O:

| conformer | shape | energy above the lowest (kcal/mol) |
| --- | --- | --- |
| 1 | C1-C2-C3-O4 -135°; C2-C3-O4-C5 -79°; C3-O4-C5-O6 -1°; O4-C5-C7-C8 -68°; C5-C7-C8-C9 -76° | 0.00 |
| 2 | C1-C2-C3-O4 -133°; C2-C3-O4-C5 173°; C3-O4-C5-O6 -4°; O4-C5-C7-C8 -91°; C5-C7-C8-C9 81° | 0.08 |
| 3 | C1-C2-C3-O4 -127°; C2-C3-O4-C5 -169°; C3-O4-C5-O6 0°; O4-C5-C7-C8 -164°; C5-C7-C8-C9 83° | 0.73 |
| 4 | C1-C2-C3-O4 -132°; C2-C3-O4-C5 -74°; C3-O4-C5-O6 -4°; O4-C5-C7-C8 -73°; C5-C7-C8-C9 -77° | 2.33 |
| 5 | C1-C2-C3-O4 -117°; C2-C3-O4-C5 -86°; C3-O4-C5-O6 -1°; O4-C5-C7-C8 79°; C5-C7-C8-C9 147° | 3.69 |

CC(=O)NCC(=O)O/N=C/F:

| conformer | shape | energy above the lowest (kcal/mol) |
| --- | --- | --- |
| 1 | C1-C2-N4-C5 179°; C2-N4-C5-C6 -179°; N4-C5-C6-O7 0°; C5-C6-O8-N9 0°; C6-O8-N9-C10 180° | 0.00 |
| 2 | C1-C2-N4-C5 -180°; C2-N4-C5-C6 179°; N4-C5-C6-O7 0°; C5-C6-O8-N9 -180°; C6-O8-N9-C10 -179° | 0.08 |
| 3 | C1-C2-N4-C5 -168°; C2-N4-C5-C6 86°; N4-C5-C6-O7 13°; C5-C6-O8-N9 -172°; C6-O8-N9-C10 -159° | 0.78 |
| 4 | C1-C2-N4-C5 -167°; C2-N4-C5-C6 96°; N4-C5-C6-O7 12°; C5-C6-O8-N9 -173°; C6-O8-N9-C10 -162° | 0.78 |
| 5 | C1-C2-N4-C5 167°; C2-N4-C5-C6 -84°; N4-C5-C6-O7 -6°; C5-C6-O8-N9 1°; C6-O8-N9-C10 -175° | 0.79 |

CC(=O)NCC(=O)O/N=C\F:

| conformer | shape | energy above the lowest (kcal/mol) |
| --- | --- | --- |
| 1 | C1-C2-N4-C5 180°; C2-N4-C5-C6 -180°; N4-C5-C6-O7 -1°; C5-C6-O8-N9 179°; C6-O8-N9-C10 180° | 0.00 |
| 2 | C1-C2-N4-C5 178°; C2-N4-C5-C6 180°; N4-C5-C6-O7 1°; C5-C6-O8-N9 0°; C6-O8-N9-C10 180° | 0.44 |
| 3 | C1-C2-N4-C5 180°; C2-N4-C5-C6 -179°; N4-C5-C6-O7 0°; C5-C6-O8-N9 -1°; C6-O8-N9-C10 180° | 0.61 |
| 4 | C1-C2-N4-C5 167°; C2-N4-C5-C6 -92°; N4-C5-C6-O7 -8°; C5-C6-O8-N9 177°; C6-O8-N9-C10 177° | 0.76 |

OCC[C@H]1[C@H]2CSCC[C@@]23C[C@H](CSc2nccnn2)CC[C@@]13S:

| conformer | shape | energy above the lowest (kcal/mol) |
| --- | --- | --- |
| 1 | H25-O1-C2-C3 -178°; O1-C2-C3-C4 64°; C2-C3-C4-C5 80°; C11-C12-C13-S14 172°; C12-C13-S14-C15 115° | 0.00 |
| 2 | H25-O1-C2-C3 179°; O1-C2-C3-C4 -180°; C2-C3-C4-C5 80°; C11-C12-C13-S14 64°; C12-C13-S14-C15 -176° | 0.34 |
| 3 | H25-O1-C2-C3 -179°; O1-C2-C3-C4 -178°; C2-C3-C4-C5 81°; C11-C12-C13-S14 172°; C12-C13-S14-C15 -77° | 0.63 |
| 4 | H25-O1-C2-C3 179°; O1-C2-C3-C4 -180°; C2-C3-C4-C5 80°; C11-C12-C13-S14 64°; C12-C13-S14-C15 -175° | 0.88 |
| 5 | H25-O1-C2-C3 62°; O1-C2-C3-C4 -177°; C2-C3-C4-C5 178°; C11-C12-C13-S14 63°; C12-C13-S14-C15 -176° | 1.79 |